Geometry and vibrations (calculated, isolated molecules, Å, at the energy minimum)

**CC(=O)[C@@]1(/C(C)=N/OC(C)C)CCSCC[C@H](O)C1, C14H25NO3S**

44
CC(=O)[C@@]1(/C(C)=N/OC(C)C)CCSCC[C@H](O)C1
H 0.88 2.94 1.32
H 0.61 -3.59 -3.00
C 0.46 2.71 0.34
O -1.14 1.52 2.00
C -1.95 0.78 2.93
H -0.46 3.29 0.25
N -0.61 0.64 1.06
H 3.41 -0.65 0.33
C -1.08 -0.09 3.81
H 0.10 -3.76 -1.33
H -1.76 -3.32 -3.04
C 0.80 0.42 -0.86
H 1.16 3.03 -0.44
C 0.60 -1.08 -0.62
C -2.71 1.83 3.71
H -1.74 1.09 -3.09
C 1.15 -1.95 -1.75
C 3.07 0.38 0.41
H 2.44 0.45 1.30
O 2.39 -2.48 -1.29
H -1.70 -0.65 4.51
H -0.39 0.53 4.39
H 0.15 1.97 -2.20
C 2.31 0.72 -0.85
C 0.17 1.24 0.25
S -1.29 -1.11 -3.63
H 2.85 -2.87 -2.04
H 3.93 1.03 0.50
H -0.46 -1.25 -0.47
H 1.34 -1.33 -2.63
H -3.37 1.35 4.44
C -1.21 -2.54 -2.51
C -1.19 0.34 -2.53
H 0.89 0.64 -3.01
H -0.51 -0.79 3.21
H -1.77 0.14 -1.63
O 2.88 1.18 -1.81
H 1.08 -1.38 0.31
H -3.31 2.45 3.05
H -2.64 0.16 2.35
C 0.18 -3.05 -2.15
C 0.20 0.88 -2.21
H -1.79 -2.30 -1.63
H -2.01 2.47 4.25

Frequencies (harmonic, cm-1): 24, 40, 53, 62, 83, 86, 104, 115, 125, 151, 164, 171, 200, 213, 216, 238, 244, 255, 264, 289, 292, 302, 330, 354, 378, 398, 406, 435, 459, 474, 486, 516, 522, 544, 571, 594, 645, 674, 703, 718, 774, 819, 852, 874, 915, 934, 935, 937, 951, 961, 987, 997, 1012, 1018, 1039, 1044, 1052, 1068, 1086, 1110, 1123, 1159, 1171, 1175, 1184, 1196, 1209, 1218, 1232, 1260, 1270, 1294, 1302, 1315, 1329, 1349, 1357, 1365, 1374, 1380, 1388, 1408, 1409, 1411, 1420, 1456, 1463, 1469, 1482, 1483, 1486, 1488, 1491, 1492, 1494, 1500, 1501, 1505, 1519, 1675, 1765, 3025, 3039, 3042, 3045, 3046, 3046, 3047, 3052, 3056, 3059, 3077, 3086, 3100, 3109, 3113, 3115, 3116, 3125, 3127, 3134, 3136, 3141, 3142, 3156, 3837
Zero-point energy: 10.340 eV
Entropy at 298.15 K (vibrations below 60 cm^-1 counted as 60): 638.2 J/(mol K)
Rotational constants (GHz): 0.433, 0.225, 0.199

**CSN(C(=O)O)P(C)C, C4H10NO2PS**

19
CSN(C(=O)O)P(C)C
H -0.91 0.77 2.80
C -0.48 -1.94 0.24
N -0.16 0.77 -0.12
H -1.17 -0.97 2.99
C 2.00 -0.01 -1.54
O 0.09 2.54 -1.57
H 1.53 -0.97 -1.72
O -1.96 1.92 -0.89
C -0.61 1.81 -0.92
C -0.66 -0.21 2.40
H 0.42 -0.37 2.47
H 3.08 -0.14 -1.50
H 1.75 0.70 -2.32
H -0.98 -2.72 0.82
H 0.58 -1.95 0.46
P -1.26 -0.35 0.68
H -2.15 2.64 -1.49
H -0.65 -2.16 -0.82
S 1.53 0.66 0.06

Frequencies (harmonic, cm-1): 55, 77, 108, 131, 177, 197, 203, 218, 242, 243, 276, 332, 367, 450, 463, 550, 667, 702, 719, 728, 788, 833, 870, 892, 950, 973, 979, 990, 1065, 1199, 1310, 1325, 1343, 1410, 1456, 1461, 1470, 1471, 1484, 1496, 1787, 3028, 3030, 3045, 3118, 3120, 3130, 3133, 3138, 3154, 3800
Zero-point energy: 3.977 eV
Entropy at 298.15 K (vibrations below 60 cm^-1 counted as 60): 446.4 J/(mol K)
Rotational constants (GHz): 1.406, 1.088, 0.778

**C#CCCc1ccc(C#N)cc1, C11H9N**

21
C#CCCc1ccc(C#N)cc1
C -1.63 0.15 -1.67
H -2.42 -0.12 0.30
H 0.47 1.18 2.22
H -2.55 -0.13 -2.17
C -1.55 0.16 -0.28
C 0.74 0.88 -0.40
C 2.49 -1.70 1.63
H -1.24 0.78 2.29
H 1.53 1.15 -2.38
C 0.05 -0.92 2.39
H -0.69 -1.64 2.03
N -0.64 0.49 -5.01
C -0.51 0.51 -2.42
C 1.39 -1.36 1.98
C -0.29 0.48 1.87
H 3.46 -2.00 1.32
C -0.37 0.52 0.37
H 1.66 1.15 0.09
H -0.00 -0.93 3.48
C 0.67 0.87 -1.79
C -0.58 0.50 -3.86

Frequencies (harmonic, cm-1): 34, 53, 89, 134, 167, 189, 297, 323, 360, 408, 413, 465, 539, 549, 580, 649, 656, 659, 680, 742, 815, 828, 852, 858, 946, 974, 988, 1006, 1040, 1045, 1128, 1186, 1199, 1219, 1236, 1247, 1318, 1341, 1363, 1376, 1445, 1482, 1497, 1548, 1613, 1661, 2177, 2280, 3046, 3054, 3090, 3108, 3176, 3191, 3208, 3210, 3461
Zero-point energy: 4.476 eV
Entropy at 298.15 K (vibrations below 60 cm^-1 counted as 60): 433.3 J/(mol K)
Rotational constants (GHz): 2.138, 0.502, 0.449

**N[C@H]1CC[C@@H](CO)CC1, C7H15NO**

24
N[C@H]1CC[C@@H](CO)CC1
C -0.31 -1.65 0.29
H -0.84 1.82 -1.92
C 0.45 0.41 -0.96
H -0.34 1.66 0.59
H -1.10 -2.40 0.37
H -0.71 -1.21 -1.79
H 0.87 2.20 -2.06
C 0.14 1.39 -2.07
H 0.23 -1.67 2.36
H 0.96 0.43 -3.55
N -1.42 -0.35 2.04
C 0.59 1.14 0.37
H -2.12 -1.08 2.13
H 0.97 0.71 2.46
H -1.33 0.09 2.94
H 1.88 -0.29 1.34
C 0.90 0.18 1.51
H 0.61 -2.19 0.07
C -0.62 -0.68 -0.85
H 1.38 1.90 0.30
C -0.14 -0.94 1.63
O 0.09 0.78 -3.36
H 1.41 -0.08 -1.18
H -1.58 -0.19 -0.66

Frequencies (harmonic, cm-1): 84, 126, 186, 213, 239, 259, 279, 352, 380, 403, 439, 485, 531, 668, 791, 801, 830, 882, 907, 948, 953, 979, 1011, 1054, 1070, 1079, 1108, 1118, 1127, 1142, 1207, 1216, 1254, 1283, 1299, 1320, 1345, 1370, 1380, 1391, 1397, 1402, 1419, 1421, 1423, 1481, 1487, 1492, 1502, 1514, 1655, 2963, 2969, 3006, 3020, 3025, 3032, 3042, 3062, 3065, 3078, 3087, 3098, 3494, 3580, 3840
Zero-point energy: 6.017 eV
Entropy at 298.15 K (vibrations below 60 cm^-1 counted as 60): 391.4 J/(mol K)
Rotational constants (GHz): 3.144, 0.984, 0.878

**CN[C@@]1(SCBr)CCCNC1, C7H15BrN2S**

26
CN[C@@]1(SCBr)CCCNC1
H -0.01 4.09 -0.24
H -0.68 1.68 2.12
C -0.09 0.76 2.26
C -1.49 -0.56 0.00
C 0.38 3.08 -0.16
H 0.72 2.88 0.85
C -0.22 0.29 -0.17
H 1.55 0.28 -1.40
H -0.21 -3.58 -0.64
C 0.89 -1.77 -1.09
H -2.09 -0.18 0.82
N 0.55 0.31 1.03
C 0.62 -0.28 -1.31
H -0.70 -2.07 1.09
H 0.07 -0.14 -2.24
S -0.90 1.97 -0.68
Br 2.03 3.10 -1.25
H -2.09 -0.46 -0.91
H 1.45 0.75 0.88
H 0.68 0.94 3.00
H -1.02 -2.50 -1.77
H -0.76 -0.00 2.65
C -0.41 -2.53 -0.87
N -1.21 -1.97 0.22
H 1.42 -2.17 -1.96
H 1.55 -1.90 -0.23

Frequencies (harmonic, cm-1): 27, 71, 118, 154, 169, 186, 202, 236, 294, 296, 313, 325, 398, 418, 458, 519, 538, 563, 661, 746, 765, 788, 809, 830, 860, 888, 917, 980, 1003, 1026, 1062, 1118, 1136, 1144, 1158, 1163, 1176, 1211, 1232, 1243, 1274, 1340, 1348, 1354, 1379, 1393, 1394, 1435, 1461, 1478, 1482, 1486, 1495, 1503, 1508, 1511, 1541, 3000, 3025, 3036, 3040, 3047, 3079, 3084, 3093, 3102, 3104, 3104, 3129, 3180, 3506, 3551
Zero-point energy: 6.116 eV
Entropy at 298.15 K (vibrations below 60 cm^-1 counted as 60): 460.5 J/(mol K)
Rotational constants (GHz): 1.225, 0.394, 0.356

**C1C[C@@H]2CNC[C@H]2O1, C6H11NO**

19
C1C[C@@H]2CNC[C@H]2O1
H -2.14 1.11 -1.06
H 0.30 0.86 -1.19
C 0.41 0.06 0.74
H -1.89 1.58 1.72
H 1.79 -2.29 -0.38
H -0.07 -0.74 1.34
H -1.19 2.66 0.50
O 0.13 1.31 1.31
C 0.16 -1.26 -1.16
C 1.82 -0.37 0.40
H 2.39 0.48 0.04
C -0.23 0.10 -0.62
C -1.60 0.63 -0.25
H -0.47 -2.04 -0.73
H 2.36 -0.84 1.22
H 0.12 -1.34 -2.24
N 1.58 -1.36 -0.69
C -1.21 1.63 0.87
H -2.23 -0.17 0.16

Frequencies (harmonic, cm-1): 99, 145, 220, 318, 388, 507, 582, 613, 680, 735, 839, 869, 914, 936, 972, 981, 994, 1042, 1096, 1115, 1152, 1162, 1174, 1194, 1207, 1235, 1256, 1292, 1303, 1312, 1344, 1368, 1388, 1415, 1422, 1448, 1504, 1526, 1531, 1533, 2943, 3010, 3031, 3048, 3049, 3061, 3093, 3097, 3111, 3124, 3579
Zero-point energy: 4.647 eV
Entropy at 298.15 K (vibrations below 60 cm^-1 counted as 60): 343.7 J/(mol K)
Rotational constants (GHz): 4.150, 1.891, 1.399